Reaction thermochemistry, computed (isolated molecules, 298.15 K, from a machine-learned potential, ±0.7 kcal/mol)

| reaction | type | reaction enthalpy (kcal/mol) | Gibbs energy of reaction (kcal/mol) |
| --- | --- | --- | --- |
| c1csc(C2CN=NN2)c1 + ClCl → Clc1ccc(C2CN=NN2)s1 + Cl | chlorination of the aromatic ring | -25.2 | -24.8 |
| c1csc(C2CN=NN2)c1 + ClCl → ClC1N=NNC1c1cccs1 + Cl | chlorination of a saturated carbon | -27.7 | -27.2 |